Electron affinities of radicals (computed, isolated molecules, 298.15 K, machine-learned potential, ±0.5 kcal/mol):

radical: anion; electron affinity (kcal/mol)
- [NH]Cc1nccc(O)n1: [NH-]Cc1nccc(O)n1; 25.2
- NCc1nccc([O])n1: NCc1nccc([O-])n1; 81.0